Interaction energies, calculated (isolated molecules, molecules kept rigid in the shapes that they have in contact, zero with the same shapes far apart, from a machine-learned potential, ±0.004 eV):

O[C@@H](S)CBr and CC(N)=O, H···O:

distance (Å)  interaction energy (eV)
1.35          -0.219
1.55          -0.543
1.75          -0.612
1.95          -0.575
2.15          -0.499
2.45          -0.377
2.75          -0.276
3.25          -0.162
3.75          -0.098
4.75          -0.041
5.75          -0.020
7.75          -0.008

O=c1cccc[nH]1 and O=CC=O, O···C:

distance (Å)  interaction energy (eV)
2.23          -0.240
2.43          -0.393
2.63          -0.429
2.83          -0.407
3.03          -0.361
3.33          -0.284
3.63          -0.216
4.13          -0.135
4.63          -0.087
5.63          -0.038
6.63          -0.019
8.63          -0.007

CO[C@@H](C)Cl and CF, O···C:

distance (Å)  interaction energy (eV)
2.85          -0.045
3.05          -0.125
3.25          -0.142
3.45          -0.133
3.65          -0.115
3.95          -0.087
4.25          -0.065
4.75          -0.040
5.25          -0.025
6.25          -0.012
7.25          -0.007
9.25          -0.003